A relaxed molecule, calculated positions (bohr). Atoms in no particular order

24
C10H14
H 0.306 -1.894 2.758
H -1.627 -6.711 -1.032
C 0.507 -0.176 1.657
C 0.192 1.732 -5.062
H -3.693 -4.166 -4.500
H 2.449 0.238 6.485
H -0.767 0.160 -5.945
C 0.743 1.737 -2.592
H -4.591 -1.786 -2.170
H 1.668 3.371 -1.782
H 4.866 1.089 4.383
C 3.069 1.708 5.180
C 0.024 4.333 2.757
H 0.678 3.325 -6.240
H 3.382 3.439 6.243
C -0.533 -2.803 -2.059
C 1.142 2.093 3.128
H 0.518 5.952 3.900
C -3.270 -3.237 -2.734
C 0.226 -0.367 -0.872
H -1.428 4.573 1.341
H 0.810 -3.525 -3.422
C -2.046 -4.749 -0.664
H -2.618 -4.340 1.250

Bonds of each atom but hydrogen, with their lengths:
C3: H1 2.050, C17 2.778, C20 2.552
C4: H7 2.042, C8 2.531, H14 2.040
C8: C4 2.531, H10 2.045, C20 2.766
C12: H6 2.061, H11 2.061, H15 2.055, C17 2.841
C13: C17 2.531, H18 2.042, H21 2.042
C16: C19 2.852, C20 2.814, H22 2.045, C23 2.832
C17: C3 2.778, C12 2.841, C13 2.531
C19: H5 2.040, H9 2.042, C16 2.852, C23 2.841
C20: C3 2.552, C8 2.766, C16 2.814
C23: H2 2.040, C16 2.832, C19 2.841, H24 2.039

Double bonds: C3=C20, C4=C8, C13=C17

SMILES: C=C/C(=C\C(=C)C)C1CC1

Atoms in the order of the SMILES: C4, C8, C20, C3, C17, C13, C12, C16, C19, C23